Deprotonation enthalpies, calculated (isolated molecules, 298.15 K, ±2 kJ/mol):

CC(=O)CC1CN1Cc1ccccc1

ion formed                  atom  deprotonation enthalpy (kJ/mol)
CC(=O)[CH-]C1CN1Cc1ccccc1   C     1493
[CH2-]C(=O)CC1CN1Cc1ccccc1  C     1530

OCCc1ccc(C2CC2)[nH]1

ion formed            atom  deprotonation enthalpy (kJ/mol)
OCCc1ccc(C2CC2)[n-]1  N     1468

NC=C=CCN

ion formed    atom  deprotonation enthalpy (kJ/mol)
[NH-]C=C=CCN  N     1528
[NH-]CC=C=CN  N     1641

CC(=O)Nc1nc(C(=O)O)cs1

ion formed                   atom  deprotonation enthalpy (kJ/mol)
CC(=O)[N-]c1nc(C(=O)O)cs1    N     1362
CC(=O)Nc1nc(C(=O)[O-])cs1    O     1423
[CH2-]C(=O)Nc1nc(C(=O)O)cs1  C     1458